# Bond dissociation enthalpy by substituent (computed, isolated molecules, 298.15 K, machine-learned potential, ±2 kJ/mol)

substituent	molecule	product	bond dissociation enthalpy (kJ/mol)
chloromethyl	OB(O)CCC(Br)CCl	[CH2]B(O)O + [CH2]C(Br)CCl	349
H	OB(O)CCCBr	[CH2]B(O)O + [CH2]CBr	347
4-chlorophenyl	OB(O)CCC(Br)c1ccc(Cl)cc1	[CH2]B(O)O + [CH2]C(Br)c1ccc(Cl)cc1	350
trifluoromethyl	OB(O)CCC(Br)C(F)(F)F	[CH2]B(O)O + [CH2]C(Br)C(F)(F)F	354
acetyl	CC(=O)C(Br)CCB(O)O	[CH2]C(Br)C(C)=O + [CH2]B(O)O	349
mercapto	OB(O)CCC(S)Br	[CH2]B(O)O + [CH2]C(S)Br	350